# Bond strengths of CC(=O)Oc1cccc(OCC(=O)O)c1 (calculated, gas phase, 298.15 K, from a machine-learned potential, ±0.03 eV)

{"bond": "C-C", "radicals_formed": "[CH3] + O=[C]Oc1cccc(OCC(=O)O)c1", "bond_dissociation_enthalpy_ev": 4.049}
{"bond": "C-O", "radicals_formed": "C[C]=O + [O]c1cccc(OCC(=O)O)c1", "bond_dissociation_enthalpy_ev": 3.261}
{"bond": "C-O", "radicals_formed": "CC([O])=O + O=C(O)COc1c[c]ccc1", "bond_dissociation_enthalpy_ev": 4.343}
{"bond": "C-O", "radicals_formed": "CC(=O)Oc1c[c]ccc1 + [O]CC(=O)O", "bond_dissociation_enthalpy_ev": 4.423}
{"bond": "C-O", "radicals_formed": "CC(=O)Oc1cccc([O])c1 + [CH2]C(=O)O", "bond_dissociation_enthalpy_ev": 2.590}
{"bond": "C-C", "radicals_formed": "[CH2]Oc1cccc(OC(C)=O)c1 + O=[C]O", "bond_dissociation_enthalpy_ev": 3.777}
{"bond": "C-O", "radicals_formed": "CC(=O)Oc1cccc(OC[C]=O)c1 + [OH]", "bond_dissociation_enthalpy_ev": 4.728}
{"bond": "C-H", "radicals_formed": "[CH2]C(=O)Oc1cccc(OCC(=O)O)c1 + [H]", "bond_dissociation_enthalpy_ev": 4.272}
{"bond": "C-H", "radicals_formed": "CC(=O)Oc1[c]ccc(OCC(=O)O)c1 + [H]", "bond_dissociation_enthalpy_ev": 5.019}
{"bond": "C-H", "radicals_formed": "CC(=O)Oc1c[c]cc(OCC(=O)O)c1 + [H]", "bond_dissociation_enthalpy_ev": 4.904}
{"bond": "C-H", "radicals_formed": "CC(=O)Oc1cc[c]c(OCC(=O)O)c1 + [H]", "bond_dissociation_enthalpy_ev": 4.924}
{"bond": "C-H", "radicals_formed": "CC(=O)Oc1cccc(O[CH]C(=O)O)c1 + [H]", "bond_dissociation_enthalpy_ev": 3.865}
{"bond": "O-H", "radicals_formed": "CC(=O)Oc1cccc(OCC([O])=O)c1 + [H]", "bond_dissociation_enthalpy_ev": 4.798}
{"bond": "C-H", "radicals_formed": "CC(=O)Oc1[c]c(OCC(=O)O)ccc1 + [H]", "bond_dissociation_enthalpy_ev": 4.854}